Binding of pairs of molecules (computed, gas phase, best geometry found, against the relaxed molecules far apart, machine-learned potential, ±0.4 kJ/mol):

pair: energy gained on contact (kJ/mol) | closest contact
NO with NN: 40.3 | H···N 1.89 Å

11
NO and NN, energy gained on contact 40.3 kJ/mol
N -0.86 -0.93 -1.28
O -1.25 0.45 -1.25
H -1.74 -1.44 -1.16
H -0.58 -1.10 -2.24
H -0.69 0.81 -0.54
N 0.64 -0.30 1.37
N 0.61 1.03 0.82
H 0.38 -0.92 0.62
H 1.58 -0.54 1.67
H 0.42 1.67 1.58
H 1.50 1.29 0.41